**Bond dissociation enthalpies, computed (isolated molecules, 298.15 K, ±0.4 kcal/mol)**

CCCCF:

bond: radicals formed | bond dissociation enthalpy (kcal/mol)
C-C: [CH3] + [CH2]CCF | 89.6
C-C: [CH2]C + [CH2]CF | 89.7
C-C: [CH2]CC + [CH2]F | 91.9
C-F: [CH2]CCC + [F] | 113.1
C-H: [CH2]CCCF + [H] | 101.5
C-H: C[CH]CCF + [H] | 98.9
C-H: CC[CH]CF + [H] | 99.9
C-H: CCC[CH]F + [H] | 99.5

CCCCOC:

C-C: [CH3] + [CH2]CCOC | 89.5
C-C: [CH2]C + [CH2]COC | 89.4
C-C: [CH2]CC + [CH2]OC | 86.4
C-O: [CH2]CCC + C[O] | 85.8
C-O: CCCC[O] + [CH3] | 83.6
C-H: [CH2]CCCOC + [H] | 101.3
C-H: C[CH]CCOC + [H] | 98.8
C-H: CC[CH]COC + [H] | 100.1
C-H: CCC[CH]OC + [H] | 95.1
C-H: [CH2]OCCCC + [H] | 96.1